# Calculated heats of reaction (gas phase, 298.15 K, machine-learned potential, ±0.7 kcal/mol)

| reaction | reaction enthalpy (kcal/mol) |
| --- | --- |
| FC(F)c1ccncc1CCl + Cl = Cc1cnccc1C(F)F + ClCl | 26.6 |
| Cc1cnccc1C(F)(F)Cl + Cl = Cc1cnccc1C(F)F + ClCl | 29.3 |
| Cc1cnc([N+](=O)[O-])cc1C(F)F + O = Cc1cnccc1C(F)F + O[N+](=O)[O-] | 28.1 |
| Cc1cncc(Cl)c1C(F)F + Cl = Cc1cnccc1C(F)F + ClCl | 26.9 |